**Conformers (calculated, isolated molecules, atoms numbered as in the SMILES, hydrogens last, ±0.4 kJ/mol)**

O=C(O[C@@H]1CC[C@@H]2OCCCC[C@@H]2C1)c1cccc2snnc12

{"conformer": "1", "shape": "O1-C2-O3-C4 4°; C2-O3-C4-C5 -159°; O1-C2-C15-C16 23°; O3 on C4 equatorial; O8 on C7 axial; C12 on C13 equatorial", "energy_above_the_lowest_kj_per_mol": 0.00}
{"conformer": "2", "shape": "O1-C2-O3-C4 0°; C2-O3-C4-C5 -155°; O1-C2-C15-C16 153°; O3 on C4 equatorial; O8 on C7 axial; C12 on C13 equatorial", "energy_above_the_lowest_kj_per_mol": 4.11}
{"conformer": "3", "shape": "O1-C2-O3-C4 -2°; C2-O3-C4-C5 -80°; O1-C2-C15-C16 153°; O3 on C4 equatorial; O8 on C7 axial; C12 on C13 equatorial", "energy_above_the_lowest_kj_per_mol": 4.52}
{"conformer": "4", "shape": "O1-C2-O3-C4 4°; C2-O3-C4-C5 -157°; O1-C2-C15-C16 27°; O3 on C4 equatorial; O8 on C7 axial; C12 on C13 equatorial", "energy_above_the_lowest_kj_per_mol": 14.57}

O=C(O[C@@H]1CC[C@@H]2OCCCC[C@H]2C1)c1cccc2snnc12

{"conformer": "1", "shape": "O1-C2-O3-C4 -4°; C2-O3-C4-C5 -79°; O1-C2-C15-C16 -19°", "energy_above_the_lowest_kj_per_mol": 0.00}
{"conformer": "2", "shape": "O1-C2-O3-C4 -1°; C2-O3-C4-C5 -157°; O1-C2-C15-C16 -23°", "energy_above_the_lowest_kj_per_mol": 0.04}
{"conformer": "3", "shape": "O1-C2-O3-C4 -3°; C2-O3-C4-C5 -162°; O1-C2-C15-C16 -21°", "energy_above_the_lowest_kj_per_mol": 0.08}
{"conformer": "4", "shape": "O1-C2-O3-C4 2°; C2-O3-C4-C5 -82°; O1-C2-C15-C16 25°", "energy_above_the_lowest_kj_per_mol": 0.14}
{"conformer": "5", "shape": "O1-C2-O3-C4 6°; C2-O3-C4-C5 -159°; O1-C2-C15-C16 28°", "energy_above_the_lowest_kj_per_mol": 0.27}